Calculated enthalpies of isomers (gas phase, 298.15 K, from a machine-learned potential, ±0.2 kcal/mol)

C8H12O3

isomer	relative enthalpy (kcal/mol)
C=CC[C@H](O)/C=C/C(=O)CO	0.4
C=CC[C@H](O)/C=C\C(=O)CO	0.0

C10H14N2O2S

isomer	relative enthalpy (kcal/mol)
C#CN1CC[C@H]2CN(C(=O)OC)CS[C@@H]21	2.6
C#CN1CC[C@H]2CN(C(=O)OC)CS[C@H]21	0.0